# Calculated geometry (gas phase, Å, at the energy minimum)

## C=CO[C@H](C#N)/C=C\[SiH3], C6H9NOSi

Rotational constants (GHz): 2.018, 0.988, 0.720

18
C=CO[C@H](C#N)/C=C\[SiH3] C6H9NOSi
C 1.37 1.23 -2.12
H -0.67 1.72 -1.81
Si -2.06 0.49 1.44
C -0.79 -0.80 1.91
H -2.83 0.13 0.24
H 2.22 0.61 -1.89
O -0.18 0.23 -0.57
C 0.83 -0.57 -0.01
H -1.46 1.83 1.27
H -0.98 -1.33 2.83
C 1.24 -1.65 -0.94
H -3.00 0.56 2.58
H 0.98 -1.93 1.69
C 0.18 1.11 -1.55
C 0.33 -1.16 1.28
H 1.49 1.99 -2.88
N 1.58 -2.50 -1.64
H 1.72 0.04 0.19

## C=CO[C@H](C#N)/C=C\c1ccc(Cl)cc1, C12H10ClNO

Rotational constants (GHz): 0.972, 0.249, 0.234

25
C=CO[C@H](C#N)/C=C\c1ccc(Cl)cc1 C12H10ClNO
C 1.67 0.71 -0.96
C 1.67 2.29 2.28
C -1.77 -2.07 -0.24
H 2.03 3.28 2.50
C 1.03 1.55 3.18
H -1.84 -2.83 0.52
C -2.90 -1.73 -0.98
H 0.68 0.54 3.00
C 2.29 -0.40 1.15
H 0.46 0.56 0.81
O 1.97 1.96 0.99
C -2.84 -0.78 -1.99
N 2.88 -1.29 1.59
H 0.99 0.38 -2.88
H -3.72 -0.54 -2.56
Cl -4.40 -2.51 -0.65
H -1.57 0.58 -3.05
H 0.86 1.97 4.16
C -0.57 -1.44 -0.52
H 0.32 -1.74 0.02
C 0.78 0.23 -1.83
C -0.48 -0.46 -1.52
H 2.57 1.19 -1.31
C 1.51 0.71 0.53
C -1.62 -0.16 -2.26

## C=CO[C@H](C)/C=C/C(=O)OC, C8H12O3

Rotational constants (GHz): 1.890, 0.544, 0.472

23
C=CO[C@H](C)/C=C/C(=O)OC C8H12O3
H 0.54 -0.06 -1.80
H 4.02 0.84 2.76
H 0.09 -0.21 1.22
H -1.85 1.88 -0.56
C -1.44 -0.69 -1.06
C 2.01 0.35 0.31
H 3.98 1.80 1.26
C -1.49 -2.07 -1.69
C -0.03 -0.23 -0.89
H 4.46 0.10 1.20
O -2.14 -0.79 0.18
C 0.59 -0.06 0.28
O 2.70 0.57 -0.65
H -1.97 0.02 -1.70
C -2.46 1.61 0.29
H -2.95 2.40 0.83
C -2.63 0.36 0.71
C 3.82 0.82 1.70
H -1.01 -2.79 -1.03
H -0.96 -2.07 -2.64
H -3.22 0.13 1.59
O 2.45 0.44 1.57
H -2.52 -2.37 -1.86

## C=CO[C@H](C)/C=C\C(=O)OC, C8H12O3

Rotational constants (GHz): 2.094, 0.576, 0.521

23
C=CO[C@H](C)/C=C\C(=O)OC C8H12O3
C -2.89 -1.06 0.70
C -0.98 -0.29 -2.27
O -2.40 -1.08 -0.56
H 4.28 1.97 1.24
H -3.84 -1.57 0.74
H -0.06 0.24 -2.49
H -0.29 -2.31 -0.09
H -1.17 0.56 -0.31
C -0.05 -1.26 -0.17
H 1.88 -1.57 0.61
C 1.62 0.54 0.16
H -0.95 -1.28 -2.74
H -2.89 -0.58 2.72
O 2.82 0.68 0.75
C 1.17 -0.86 0.21
C 3.33 2.02 0.73
H 3.46 2.36 -0.29
O 1.01 1.47 -0.34
C -2.35 -0.51 1.79
H -1.82 0.26 -2.68
H -1.40 -0.00 1.80
H 2.65 2.69 1.25
C -1.14 -0.43 -0.77

## C=CO[C@H](C)/C=C/C(C)C, C9H16O

Rotational constants (GHz): 1.959, 0.700, 0.547

26
C=CO[C@H](C)/C=C/C(C)C C9H16O
H 0.27 0.32 -1.67
C -1.78 -2.61 -0.32
H 3.93 0.15 -0.51
H -2.81 0.62 0.40
C -2.84 -0.47 0.45
H -0.99 -3.06 -0.92
C 2.96 -0.21 -0.85
C 1.42 2.83 0.32
C 0.60 2.63 1.36
H -3.81 -0.81 0.10
C -0.38 -0.59 0.10
C 1.84 0.53 -0.15
H 2.89 -0.06 -1.93
O 2.06 1.91 -0.45
H -2.74 -0.76 1.50
H 2.88 -1.28 -0.65
C -1.72 -1.08 -0.38
H -1.83 -0.77 -1.42
H -1.65 -2.95 0.71
H 1.91 0.39 0.93
H 0.30 1.65 1.70
C 0.49 0.09 -0.64
H -0.14 -0.81 1.14
H 1.68 3.83 -0.01
H -2.74 -2.97 -0.67
H 0.21 3.49 1.86

## C=CO[C@H](C)/C=C/CC(C)=O, C9H14O2

Rotational constants (GHz): 1.872, 0.516, 0.438

25
C=CO[C@H](C)/C=C/CC(C)=O C9H14O2
H -1.42 -2.51 0.09
C -1.43 -1.41 0.10
H -1.93 -1.10 -0.82
C 1.94 0.36 -0.73
C 1.53 2.66 -0.28
O -1.81 -0.52 2.29
C -0.04 -0.87 0.17
H 0.50 -1.05 1.10
C -3.76 -1.29 1.16
H 0.69 3.37 1.48
H -4.19 -0.59 0.45
H 3.86 0.03 -1.63
H -4.25 -1.18 2.13
C 0.53 -0.17 -0.80
C 2.86 -0.39 -1.68
H 1.66 3.65 -0.70
H -0.00 0.05 -1.72
H 0.80 1.52 1.38
C -2.28 -1.02 1.29
C 0.99 2.49 0.93
H -3.93 -2.30 0.77
O 1.99 1.72 -1.15
H 2.49 -0.30 -2.70
H 2.89 -1.44 -1.41
H 2.31 0.28 0.29